# Computed conformers of CSCC(=O)OCC(C)(C)C (isolated molecules, atoms numbered as in the SMILES, hydrogens last, ±0.004 eV)

conformer	shape	ΔE (eV)
1	C1-S2-C3-C4 -67°; S2-C3-C4-O5 90°; C3-C4-O6-C7 173°; C4-O6-C7-C8 -103°; O6-C7-C8-C9 -179°	0.000
2	C1-S2-C3-C4 70°; S2-C3-C4-O5 -88°; C3-C4-O6-C7 -176°; C4-O6-C7-C8 175°; O6-C7-C8-C9 179°	0.023
3	C1-S2-C3-C4 -71°; S2-C3-C4-O5 86°; C3-C4-O6-C7 175°; C4-O6-C7-C8 -179°; O6-C7-C8-C9 179°	0.023
4	C1-S2-C3-C4 -87°; S2-C3-C4-O5 -113°; C3-C4-O6-C7 -178°; C4-O6-C7-C8 101°; O6-C7-C8-C9 59°	0.056